Geometry, calculated (gas phase, Å, at the energy minimum)

16
C7H6FNO
O 0.85 -2.56 -0.01
C -0.60 1.81 -0.05
C -0.24 -1.80 -2.00
C -0.19 2.12 1.23
H 0.23 -1.08 -2.66
H -0.05 -2.81 -2.34
H -0.35 3.11 1.63
C 0.30 -1.65 -0.60
C 0.14 -0.32 0.07
H 1.07 -0.96 1.87
H 0.78 1.30 2.96
C 0.60 -0.13 1.36
H -1.30 -1.58 -2.01
C 0.43 1.12 1.95
N -0.46 0.65 -0.64
F -1.20 2.76 -0.77

Structure: CC(=O)c1cccc(F)n1

22
C8H9NO3S
C -2.58 0.16 -0.30
C -0.90 0.34 -2.16
H 1.96 -2.04 1.32
N -0.19 0.19 0.13
O 3.56 -0.00 0.30
S 2.32 0.26 0.96
H 0.89 -1.00 2.32
C 1.43 0.35 -1.64
H -2.35 0.95 1.67
H -1.74 0.37 -2.84
C 0.41 0.41 -2.59
C 1.06 0.26 -0.31
O -3.49 0.17 -1.10
C 1.89 -1.15 1.93
C -2.80 0.09 1.18
O 2.15 1.43 1.75
H 0.64 0.49 -3.64
C -1.16 0.23 -0.79
H 2.62 -1.17 2.74
H -3.87 0.06 1.38
H 2.48 0.39 -1.91
H -2.32 -0.80 1.59

Structure: CC(=O)c1cccc(S(C)(=O)=O)n1

18
C7H6N2O3
C 0.37 1.38 0.47
C -0.36 -0.68 -0.05
H -0.55 2.48 2.06
H -1.98 -1.48 1.10
C -1.41 0.51 1.74
C 0.80 -1.91 -1.98
C -0.54 1.56 1.50
O -1.00 -2.84 -0.72
H -2.15 0.59 2.53
H 0.78 -2.85 -2.50
O 1.26 3.48 0.88
C -0.25 -1.91 -0.91
H 0.63 -1.08 -2.67
C -1.33 -0.63 0.96
N 0.48 0.32 -0.29
O 2.11 2.32 -0.75
H 1.78 -1.74 -1.54
N 1.33 2.48 0.17

Structure: CC(=O)c1cccc([N+](=O)[O-])n1

33
C15H17N
H -3.32 -1.04 -1.69
C -1.13 1.47 -3.64
C -1.80 -0.76 2.01
H 2.42 -0.95 -0.38
H 3.48 1.31 1.42
C -1.59 0.24 -1.61
H 3.75 -1.09 0.79
C -2.25 0.91 -4.25
H 1.86 0.15 3.75
H 0.08 1.56 -1.86
C 2.33 -0.54 3.04
C -2.71 -0.32 -2.22
H -3.90 -0.44 -4.00
C -0.46 -0.70 2.34
H 3.41 -0.45 3.16
C -2.21 -0.46 0.72
C 0.46 -0.31 1.36
C -0.80 1.13 -2.34
C 1.95 -0.20 1.60
C -1.23 -0.09 -0.21
H 2.05 -1.56 3.31
H -3.25 -0.48 0.45
C -3.04 0.01 -3.53
C 2.40 1.23 1.29
N 0.06 -0.01 0.11
H -0.51 2.16 -4.19
H -2.53 -1.05 2.76
H 1.92 1.94 1.95
H 2.15 1.49 0.26
C 2.67 -1.18 0.66
H -2.51 1.16 -5.26
H 2.37 -2.20 0.87
H -0.13 -0.93 3.34

Structure: CC(C)(C)c1cccc(-c2ccccc2)n1